Calculated deprotonation enthalpies (gas phase, 298.15 K, from a machine-learned potential, ±0.6 kcal/mol)

CCCC(=O)Nc1cccc(C(F)(F)F)c1:

| ion formed | atom | deprotonation enthalpy (kcal/mol) |
| --- | --- | --- |
| CCCC(=O)[N-]c1cccc(C(F)(F)F)c1 | N | 340.4 |
| CC[CH-]C(=O)Nc1cccc(C(F)(F)F)c1 | C | 360.2 |

CCCC(=O)Nc1cccc(C=O)c1:

| ion formed | atom | deprotonation enthalpy (kcal/mol) |
| --- | --- | --- |
| CCCC(=O)[N-]c1cccc(C=O)c1 | N | 340.7 |
| CC[CH-]C(=O)Nc1cccc(C=O)c1 | C | 360.4 |

CCCC(=O)Nc1cccc(CC)c1:

| ion formed | atom | deprotonation enthalpy (kcal/mol) |
| --- | --- | --- |
| CCCC(=O)[N-]c1cccc(CC)c1 | N | 348.2 |
| CC[CH-]C(=O)Nc1cccc(CC)c1 | C | 366.6 |

CCCC(=O)Nc1cccc(CN)c1:

| ion formed | atom | deprotonation enthalpy (kcal/mol) |
| --- | --- | --- |
| CCCC(=O)[N-]c1cccc(CN)c1 | N | 346.0 |
| CC[CH-]C(=O)Nc1cccc(CN)c1 | C | 364.8 |
| CCCC(=O)Nc1cccc(C[NH-])c1 | N | 385.2 |

CCCC(=O)Nc1cccc(Cl)c1:

| ion formed | atom | deprotonation enthalpy (kcal/mol) |
| --- | --- | --- |
| CCCC(=O)[N-]c1cccc(Cl)c1 | N | 342.6 |
| CC[CH-]C(=O)Nc1cccc(Cl)c1 | C | 362.1 |

CCCC(=O)Nc1cccc(F)c1:

| ion formed | atom | deprotonation enthalpy (kcal/mol) |
| --- | --- | --- |
| CCCC(=O)[N-]c1cccc(F)c1 | N | 343.8 |
| CC[CH-]C(=O)Nc1cccc(F)c1 | C | 363.0 |